Computed heats of reaction (gas phase, 298.15 K, machine-learned potential, ±0.7 kcal/mol):

{"reaction": "O=[N+]([O-])c1ccc2cccnc2c1 + ClCl (chlorine) -> O=[N+]([O-])c1ccc2cc(Cl)cnc2c1 + Cl (hydrogen chloride)", "type": "chlorination of the aromatic ring", "heat_of_reaction_kcal_per_mol": -28.1}
{"reaction": "O=[N+]([O-])c1ccc2cccnc2c1 + 3 [H][H] (hydrogen) -> Nc1ccc2cccnc2c1 + 2 O (water)", "type": "reduction of the nitro group with hydrogen", "heat_of_reaction_kcal_per_mol": -111.0}
{"reaction": "O=[N+]([O-])c1ccc2cccnc2c1 + ClCl (chlorine) -> O=[N+]([O-])c1ccc2cccnc2c1Cl + Cl (hydrogen chloride)", "type": "chlorination of the aromatic ring", "heat_of_reaction_kcal_per_mol": -20.0}
{"reaction": "O=[N+]([O-])c1ccc2cccnc2c1 + O[N+](=O)[O-] (nitric acid) -> O=[N+]([O-])c1cnc2cc([N+](=O)[O-])ccc2c1 + O (water)", "type": "nitration of the aromatic ring with nitric acid", "heat_of_reaction_kcal_per_mol": -26.8}
{"reaction": "C=CC1CC(=O)N([N+](=O)[O-])C1 + ClCl (chlorine) -> C=CC1(Cl)CC(=O)N([N+](=O)[O-])C1 + Cl (hydrogen chloride)", "type": "chlorination of a saturated carbon", "heat_of_reaction_kcal_per_mol": -28.4}
{"reaction": "C=CC1CC(=O)N([N+](=O)[O-])C1 + Br (hydrogen bromide) -> CC(Br)C1CC(=O)N([N+](=O)[O-])C1", "type": "addition of hydrogen bromide to the C=C bond", "heat_of_reaction_kcal_per_mol": -19.1}
{"reaction": "C=CC1CC(=O)N([N+](=O)[O-])C1 + C=CC=C (1,3-butadiene) -> O=C1CC(C2CC=CCC2)CN1[N+](=O)[O-]", "type": "Diels-Alder reaction with 1,3-butadiene", "heat_of_reaction_kcal_per_mol": -40.3}
{"reaction": "C=CC1CC(=O)N([N+](=O)[O-])C1 + C (methane) -> C=C (ethylene) + CC1CC(=O)N([N+](=O)[O-])C1", "type": "exchange of groups with methane", "heat_of_reaction_kcal_per_mol": 4.5}
{"reaction": "COC=CN=[N+]=[N-] + ClCl (chlorine) -> [N-]=[N+]=NC=COCCl + Cl (hydrogen chloride)", "type": "chlorination of a saturated carbon", "heat_of_reaction_kcal_per_mol": -29.4}
{"reaction": "COC=CN=[N+]=[N-] + Cl (hydrogen chloride) -> COCC(Cl)N=[N+]=[N-]", "type": "addition of hydrogen chloride to the C=C bond", "heat_of_reaction_kcal_per_mol": -11.1}
{"reaction": "COC=CN=[N+]=[N-] + Br (hydrogen bromide) -> COCC(Br)N=[N+]=[N-]", "type": "addition of hydrogen bromide to the C=C bond", "heat_of_reaction_kcal_per_mol": -13.0}
{"reaction": "COC=CN=[N+]=[N-] + C#C (acetylene) -> COC=Cn1ccnn1", "type": "addition of acetylene to the azide", "heat_of_reaction_kcal_per_mol": -65.5}
{"reaction": "CS(=O)(=O)c1nc(Cl)c[nH]1 + O[N+](=O)[O-] (nitric acid) -> CS(=O)(=O)c1nc(Cl)c([N+](=O)[O-])[nH]1 + O (water)", "type": "nitration of the aromatic ring with nitric acid", "heat_of_reaction_kcal_per_mol": -23.9}
{"reaction": "CS(=O)(=O)c1nc(Cl)c[nH]1 + ClCl (chlorine) -> CS(=O)(=O)c1nc(Cl)c(Cl)[nH]1 + Cl (hydrogen chloride)", "type": "chlorination of the aromatic ring", "heat_of_reaction_kcal_per_mol": -24.5}
{"reaction": "CS(=O)(=O)c1nc(Cl)c[nH]1 + ClCl (chlorine) -> O=S(=O)(CCl)c1nc(Cl)c[nH]1 + Cl (hydrogen chloride)", "type": "chlorination of a saturated carbon", "heat_of_reaction_kcal_per_mol": -24.5}
{"reaction": "Nc1ccc(-c2cc[nH]n2)cc1 + ClCl (chlorine) -> Nc1ccc(-c2cc[nH]n2)c(Cl)c1 + Cl (hydrogen chloride)", "type": "chlorination of the aromatic ring", "heat_of_reaction_kcal_per_mol": -27.8}
{"reaction": "Nc1ccc(-c2cc[nH]n2)cc1 + O[N+](=O)[O-] (nitric acid) -> Nc1ccc(-c2cc([N+](=O)[O-])[nH]n2)cc1 + O (water)", "type": "nitration of the aromatic ring with nitric acid", "heat_of_reaction_kcal_per_mol": -27.0}
{"reaction": "Nc1ccc(-c2cc[nH]n2)cc1 + ClCl (chlorine) -> Nc1ccc(-c2n[nH]cc2Cl)cc1 + Cl (hydrogen chloride)", "type": "chlorination of the aromatic ring", "heat_of_reaction_kcal_per_mol": -25.2}
{"reaction": "Nc1ccc(-c2cc[nH]n2)cc1 + O[N+](=O)[O-] (nitric acid) -> Nc1ccc(-c2cc[nH]n2)c([N+](=O)[O-])c1 + O (water)", "type": "nitration of the aromatic ring with nitric acid", "heat_of_reaction_kcal_per_mol": -25.7}
{"reaction": "C=CC([SiH3])OCC=CF + ClCl (chlorine) -> C=CC([SiH3])OC(Cl)C=CF + Cl (hydrogen chloride)", "type": "chlorination of a saturated carbon", "heat_of_reaction_kcal_per_mol": -32.9}
{"reaction": "C=CC([SiH3])OCC=CF + BrBr (bromine) -> C=CC([SiH3])OCC(Br)C(F)Br", "type": "addition of bromine to the C=C bond", "heat_of_reaction_kcal_per_mol": -26.9}
{"reaction": "C=CC([SiH3])OCC=CF + Br (hydrogen bromide) -> C=CC([SiH3])OCCC(F)Br", "type": "addition of hydrogen bromide to the C=C bond", "heat_of_reaction_kcal_per_mol": -17.2}
{"reaction": "C=CC([SiH3])OCC=CF + Cl (hydrogen chloride) -> C=CC([SiH3])OCCC(F)Cl", "type": "addition of hydrogen chloride to the C=C bond", "heat_of_reaction_kcal_per_mol": -18.2}